Computed conformers (isolated molecules, atoms numbered as in the SMILES, hydrogens last, ±0.4 kJ/mol)

O=C(O)C/C=N\CCO:

conformer  shape                                                                                                                        energy above the lowest (kJ/mol)
1          O1-C2-O3-H10 0°; O1-C2-C4-C5 2°; C2-C4-C5-N6 177°; C5-N6-C7-C8 172°; N6-C7-C8-O9 57°; hydrogen bond O9-H···N6 2.30 Å         0.00
2          O1-C2-O3-H10 179°; O1-C2-C4-C5 -112°; C2-C4-C5-N6 -120°; C5-N6-C7-C8 103°; N6-C7-C8-O9 -72°; hydrogen bond O3-H···O9 1.79 Å  2.14
3          O1-C2-O3-H10 1°; O1-C2-C4-C5 -104°; C2-C4-C5-N6 92°; C5-N6-C7-C8 -168°; N6-C7-C8-O9 -57°; hydrogen bond O9-H···N6 2.28 Å     2.40
4          O1-C2-O3-H10 1°; O1-C2-C4-C5 -116°; C2-C4-C5-N6 118°; C5-N6-C7-C8 -167°; N6-C7-C8-O9 -56°; hydrogen bond O9-H···N6 2.28 Å    3.54

O=C(O)C/C=N/Cc1ccccc1:

conformer  shape                                                                                                                     energy above the lowest (kJ/mol)
1          O1-C2-O3-H14 179°; O1-C2-C4-C5 -177°; C2-C4-C5-N6 -2°; C5-N6-C7-C8 117°; N6-C7-C8-C9 71°; hydrogen bond O3-H···N6 1.73 Å  0.00
2          O1-C2-O3-H14 179°; O1-C2-C4-C5 -178°; C2-C4-C5-N6 -2°; C5-N6-C7-C8 118°; N6-C7-C8-C9 61°; hydrogen bond O3-H···N6 1.73 Å  0.02
3          O1-C2-O3-H14 -1°; O1-C2-C4-C5 -3°; C2-C4-C5-N6 115°; C5-N6-C7-C8 109°; N6-C7-C8-C9 132°                                   4.14
4          O1-C2-O3-H14 0°; O1-C2-C4-C5 -3°; C2-C4-C5-N6 -128°; C5-N6-C7-C8 122°; N6-C7-C8-C9 -137°                                  5.23
5          O1-C2-O3-H14 1°; O1-C2-C4-C5 -6°; C2-C4-C5-N6 -125°; C5-N6-C7-C8 124°; N6-C7-C8-C9 -175°                                  6.27

O=C(O)C/C=N\Cc1ccccc1:

conformer  shape                                                                                    energy above the lowest (kJ/mol)
1          O1-C2-O3-H14 0°; O1-C2-C4-C5 -2°; C2-C4-C5-N6 -178°; C5-N6-C7-C8 81°; N6-C7-C8-C9 -139°  0.00
2          O1-C2-O3-H14 0°; O1-C2-C4-C5 0°; C2-C4-C5-N6 -176°; C5-N6-C7-C8 -179°; N6-C7-C8-C9 -12°  1.32
3          O1-C2-O3-H14 -1°; O1-C2-C4-C5 30°; C2-C4-C5-N6 105°; C5-N6-C7-C8 -66°; N6-C7-C8-C9 151°  1.69
4          O1-C2-O3-H14 0°; O1-C2-C4-C5 5°; C2-C4-C5-N6 -103°; C5-N6-C7-C8 -82°; N6-C7-C8-C9 -36°   5.08

O=C(O)C/C=N/Cc1cccs1:

conformer  shape                                                                                                                      energy above the lowest (kJ/mol)
1          O1-C2-O3-H13 179°; O1-C2-C4-C5 -178°; C2-C4-C5-N6 0°; C5-N6-C7-C8 118°; N6-C7-C8-C9 107°; hydrogen bond O3-H···N6 1.74 Å   0.00
2          O1-C2-O3-H13 -179°; O1-C2-C4-C5 177°; C2-C4-C5-N6 1°; C5-N6-C7-C8 -118°; N6-C7-C8-C9 119°; hydrogen bond O3-H···N6 1.74 Å  0.38
3          O1-C2-O3-H13 -176°; O1-C2-C4-C5 171°; C2-C4-C5-N6 7°; C5-N6-C7-C8 -119°; N6-C7-C8-C9 120°; hydrogen bond O3-H···N6 1.75 Å  0.47
4          O1-C2-O3-H13 0°; O1-C2-C4-C5 -5°; C2-C4-C5-N6 -129°; C5-N6-C7-C8 122°; N6-C7-C8-C9 -138°                                   3.88
5          O1-C2-O3-H13 0°; O1-C2-C4-C5 10°; C2-C4-C5-N6 125°; C5-N6-C7-C8 115°; N6-C7-C8-C9 119°                                     5.13

O=C(O)C/C=N\Cc1cccs1:

conformer  shape                                                                                      energy above the lowest (kJ/mol)
1          O1-C2-O3-H13 -3°; O1-C2-C4-C5 125°; C2-C4-C5-N6 -68°; C5-N6-C7-C8 106°; N6-C7-C8-C9 -131°  0.00
2          O1-C2-O3-H13 0°; O1-C2-C4-C5 -3°; C2-C4-C5-N6 -178°; C5-N6-C7-C8 86°; N6-C7-C8-C9 -133°    0.18
3          O1-C2-O3-H13 1°; O1-C2-C4-C5 3°; C2-C4-C5-N6 -175°; C5-N6-C7-C8 80°; N6-C7-C8-C9 20°       0.85
4          O1-C2-O3-H13 1°; O1-C2-C4-C5 -13°; C2-C4-C5-N6 -115°; C5-N6-C7-C8 71°; N6-C7-C8-C9 12°     1.32
5          O1-C2-O3-H13 -1°; O1-C2-C4-C5 102°; C2-C4-C5-N6 -88°; C5-N6-C7-C8 -89°; N6-C7-C8-C9 134°   1.42

O=C(O)CC/N=C/OC(F)(F)F:

conformer  shape                                                                                   energy above the lowest (kJ/mol)
1          O1-C2-O3-H13 0°; O1-C2-C4-C5 -17°; C2-C4-C5-N6 -71°; C4-C5-N6-C7 112°; N6-C7-O8-C9 2°   0.00
2          O1-C2-O3-H13 0°; O1-C2-C4-C5 14°; C2-C4-C5-N6 71°; C4-C5-N6-C7 -112°; N6-C7-O8-C9 0°    0.02
3          O1-C2-O3-H13 0°; O1-C2-C4-C5 15°; C2-C4-C5-N6 71°; C4-C5-N6-C7 -112°; N6-C7-O8-C9 180°  2.62
4          O1-C2-O3-H13 0°; O1-C2-C4-C5 -1°; C2-C4-C5-N6 177°; C4-C5-N6-C7 123°; N6-C7-O8-C9 0°    6.42